# Computed enthalpies of isomers (isolated molecules, 298.15 K)

## C8H11NO2 (±0.9 kJ/mol)

isomer,relative enthalpy (kJ/mol)
C=C/C=C/[C@@H](C=O)NC(C)=O,3
C=C/C=C\[C@@H](C=O)NC(C)=O,0

## C13H16N8O (±4 kJ/mol)

isomer,relative enthalpy (kJ/mol)
O=C(Nc1cc[nH]c1)n1nnc(C#CN2CCCNCC2)n1,134
CCCN(C)c1cc(OCN)nc2c1nnc1nnncc12,58
O/N=C/N(C[C@@H]1CCCc2nncnc2N1)c1ncccn1,0

## C11H18O3 (±1 kJ/mol)

isomer,relative enthalpy (kJ/mol)
C1C[C@@H]2[C@@H](CO1)C[C@@H]1COCCO[C@@H]12,17
C1C[C@@H]2[C@@H](CO1)C[C@@H]1COCCO[C@H]12,16
C1C[C@@H]2[C@H](CO1)C[C@@H]1COCCO[C@@H]12,15
C1C[C@@H]2[C@@H](CO1)C[C@H]1COCCO[C@H]12,0

## C11H20S (±0.9 kJ/mol)

isomer,relative enthalpy (kJ/mol)
C1CCC[C@@H]2SCCC[C@@H]2CC1,6
C1CCC[C@@H]2SCCC[C@H]2CC1,0

## C8H14N2O (±0.9 kJ/mol)

isomer,relative enthalpy (kJ/mol)
C[C@@H]1CCCN[C@@]1(C#N)CO,1
C[C@@H]1CCCN[C@]1(C#N)CO,0

## C9H11BrClN (±2 kJ/mol)

isomer,relative enthalpy (kJ/mol)
NC[C@@H](Br)Cc1ccc(Cl)cc1,19
N[C@@H](Br)CCc1ccc(Cl)cc1,1
Nc1ccc([C@@H](Br)CCCl)cc1,0

## C16H30N2OS (±1.3 kJ/mol)

isomer,relative enthalpy (kJ/mol)
C1CS[C@@H]2CCCNC[C@H]2[C@H](CNC2CCOCC2)C1,33
C1CS[C@@H]2CCCNC[C@H]2[C@@H](CNC2CCOCC2)C1,23
C1CS[C@@H]2CCCNC[C@@H]2[C@H](CNC2CCOCC2)C1,5
C1CS[C@@H]2CCCNC[C@@H]2[C@@H](CNC2CCOCC2)C1,0

## C9H9FN2O (±1 kJ/mol)

isomer,relative enthalpy (kJ/mol)
N[C@@H]1C(=O)N[C@@H]1c1ccc(F)cc1,1
N[C@@H]1C(=O)N[C@H]1c1ccc(F)cc1,0